Calculated bond dissociation enthalpy by substituent (isolated molecules, 298.15 K, ±0.5 kcal/mol):

substituent	molecule	product	bond dissociation enthalpy (kcal/mol)
hydroxy	CN(C)CNCO	[CH2]N(C)C + [NH]CO	81.1
methyl	CCNCN(C)C	CC[NH] + [CH2]N(C)C	76.7
bromo	CN(C)CNCBr	[CH2]N(C)C + [NH]CBr	82.2
cyano	CN(C)CNCC#N	[CH2]N(C)C + N#CC[NH]	79.4
ethynyl	C#CCNCN(C)C	C#CC[NH] + [CH2]N(C)C	79.0
acetamido	CC(=O)NCNCN(C)C	CC(=O)NC[NH] + [CH2]N(C)C	80.3
amino	CN(C)CNCN	[CH2]N(C)C + [NH]CN	77.1
methoxycarbonyl	COC(=O)CNCN(C)C	COC(=O)C[NH] + [CH2]N(C)C	78.3
cyclopropyl	CN(C)CNCC1CC1	[CH2]N(C)C + [NH]CC1CC1	77.1
aminomethyl	CN(C)CNCCN	[CH2]N(C)C + [NH]CCN	77.1
isopropyl	CC(C)CNCN(C)C	CC(C)C[NH] + [CH2]N(C)C	76.0
methoxy	COCNCN(C)C	COC[NH] + [CH2]N(C)C	78.7

substituent	molecule	product	bond dissociation enthalpy (kcal/mol)
trimethylsilyl	COC(=O)C(C[Si](C)(C)C)(OC)OC	COC(=O)C([O])(C[Si](C)(C)C)OC + [CH3]	81.7
methylthio	COC(=O)C(CSC)(OC)OC	COC(=O)C([O])(CSC)OC + [CH3]	83.3
vinyl	C=CCC(OC)(OC)C(=O)OC	C=CCC([O])(OC)C(=O)OC + [CH3]	80.8
ethynyl	C#CCC(OC)(OC)C(=O)OC	C#CCC([O])(OC)C(=O)OC + [CH3]	82.9
acetoxy	COC(=O)C(COC(C)=O)(OC)OC	COC(=O)C([O])(COC(C)=O)OC + [CH3]	84.2
H	COC(=O)C(C)(OC)OC	COC(=O)C(C)([O])OC + [CH3]	82.4

substituent	molecule	product	bond dissociation enthalpy (kcal/mol)
bromo	FC(F)(F)COCBr	[CH2]C(F)(F)F + [O]CBr	84.4
cyclopropyl	FC(F)(F)COCC1CC1	[CH2]C(F)(F)F + [O]CC1CC1	84.8
amino	NCOCC(F)(F)F	NC[O] + [CH2]C(F)(F)F	84.9
mercapto	FC(F)(F)COCS	[CH2]C(F)(F)F + [O]CS	85.1
methoxy	COCOCC(F)(F)F	COC[O] + [CH2]C(F)(F)F	84.8
4-methylphenyl	Cc1ccc(COCC(F)(F)F)cc1	Cc1ccc(C[O])cc1 + [CH2]C(F)(F)F	85.7
trifluoromethyl	FC(F)(F)COCC(F)(F)F	[CH2]C(F)(F)F + [O]CC(F)(F)F	85.4
methylsulfonyl	CS(=O)(=O)COCC(F)(F)F	CS(=O)(=O)C[O] + [CH2]C(F)(F)F	87.3
nitro	O=[N+]([O-])COCC(F)(F)F	[O]C[N+](=O)[O-] + [CH2]C(F)(F)F	85.8
carbamoyl	NC(=O)COCC(F)(F)F	NC(=O)C[O] + [CH2]C(F)(F)F	84.4
acetoxy	CC(=O)OCOCC(F)(F)F	CC(=O)OC[O] + [CH2]C(F)(F)F	84.4
hydroxy	OCOCC(F)(F)F	[O]CO + [CH2]C(F)(F)F	84.4